Calculated reaction enthalpies from bond strengths (gas phase, 298.15 K, bond dissociation enthalpies in kJ/mol, machine-learned potential, ±2 kJ/mol)

CCc1cccc(C(=O)NCS(C)(=O)=O)c1 + OO → CC(O)c1cccc(C(=O)NCS(C)(=O)=O)c1 + O; broken C-H in CCc1cccc(C(=O)NCS(C)(=O)=O)c1 367, O-O in OO 210; formed C-O in CC(O)c1cccc(C(=O)NCS(C)(=O)=O)c1 348, H-O in O 496; ΔH 577 - 844 = -267 kJ/mol

CC(C)(C)C1C=N1 + Br → BrC1C=N1 + CC(C)C; broken C-C in CC(C)(C)C1C=N1 384, Br-H in Br 365; formed C-Br in BrC1C=N1 308, C-H in CC(C)C 405; ΔH 749 - 713 = 36 kJ/mol